Calculated geometry (isolated molecules, Å, at the energy minimum)

OCc1ccc2ncccc2c1, C10H9NO:

21
OCc1ccc2ncccc2c1 C10H9NO
C 0.29 0.85 -0.39
H 0.88 -0.38 -2.75
H 0.67 1.54 -1.13
C -0.36 -1.43 0.24
C 0.33 -2.38 -2.23
O 0.60 3.49 0.16
C 0.08 2.74 1.25
H -0.90 3.12 1.54
C 0.15 -0.52 -0.72
C -0.56 0.39 1.82
H -0.83 0.75 2.80
C -0.06 1.30 0.85
N -0.52 -2.76 -0.01
H 0.58 -2.82 -3.19
H -1.09 -1.65 2.25
H -0.32 -4.26 -1.38
H 0.69 4.40 0.44
C 0.49 -1.04 -1.99
H 0.74 2.81 2.12
C -0.18 -3.20 -1.20
C -0.71 -0.94 1.52

Rotational constants (GHz): 2.320, 0.621, 0.492

OCc1ccc2scnc2c1, C8H7NOS:

18
OCc1ccc2scnc2c1 C8H7NOS
S 0.09 -3.03 1.61
C -0.80 0.86 0.92
H -1.80 2.19 -1.74
C -0.04 1.04 -0.25
H 0.56 2.34 -1.84
H -1.37 1.69 1.30
O -1.36 2.85 -1.21
C 0.69 -0.01 -0.78
C -0.09 -1.41 1.04
H 1.28 0.11 -1.68
C 1.14 -3.35 0.27
C -0.83 -0.36 1.58
C -0.05 2.39 -0.93
H 0.39 3.14 -0.27
H 1.57 -4.33 0.15
N 1.37 -2.37 -0.54
H -1.41 -0.48 2.48
C 0.68 -1.25 -0.12

Rotational constants (GHz): 2.792, 0.574, 0.490